Reaction enthalpies from bond strengths (computed, gas phase, 298.15 K, bond dissociation enthalpies in kJ/mol, machine-learned potential, ±2 kJ/mol)

C=CCOC=CCN + BrBr → C=CCOC=CBr + NCBr
Broken: C-C in C=CCOC=CCN 394.7, Br-Br in BrBr 192.5
Formed: C-Br in C=CCOC=CBr 333.1, C-Br in NCBr 285.1
ΔH = 587.2 - 618.2 = -31.0 kJ/mol